Geometry and vibrations (calculated, gas phase, Å, at the energy minimum)

**C=C[C@H](C)OC/C=C/S, C7H12OS**

Frequencies (harmonic, cm-1): 26, 56, 90, 120, 177, 213, 232, 269, 287, 302, 338, 381, 431, 496, 562, 699, 762, 806, 838, 907, 948, 949, 966, 987, 1007, 1025, 1074, 1110, 1141, 1164, 1208, 1266, 1309, 1312, 1324, 1353, 1365, 1400, 1412, 1463, 1493, 1498, 1505, 1669, 1691, 2704, 3013, 3024, 3046, 3095, 3128, 3135, 3137, 3150, 3152, 3165, 3232
Zero-point energy: 458 kJ/mol
Entropy at 298.15 K (vibrations below 60 cm^-1 counted as 60): 435.7 J/(mol K)
Rotational constants (GHz): 2.124, 0.646, 0.585

21
C=C[C@H](C)OC/C=C/S
C 1.608 -0.157 -0.370
C -0.725 -0.202 -0.872
H -2.677 0.019 -1.745
H 1.606 3.345 2.001
H 1.498 -1.041 0.266
C -1.635 0.023 -2.061
H -1.406 0.979 -2.529
H -1.488 -0.767 -2.797
H -1.572 -0.803 1.665
O 0.606 -0.134 -1.377
C -1.406 -1.668 1.035
S 1.359 2.391 2.907
C 1.598 1.078 0.475
H 1.226 0.093 2.293
H 2.547 -0.241 -0.915
H -1.608 -2.641 1.461
C -0.984 -1.528 -0.220
H 1.747 2.024 -0.034
H -0.813 -2.400 -0.844
H -0.877 0.590 -0.130
C 1.395 1.040 1.793

**O=C(CBr)NCS(=O)(=O)c1nnn[nH]1, C4H6BrN5O3S**

Frequencies (harmonic, cm-1): 23, 29, 54, 89, 105, 115, 143, 161, 229, 248, 320, 331, 340, 398, 434, 511, 528, 563, 586, 643, 666, 711, 728, 738, 786, 859, 899, 988, 1013, 1064, 1073, 1092, 1149, 1178, 1182, 1238, 1245, 1254, 1287, 1316, 1334, 1409, 1437, 1445, 1447, 1511, 1554, 1745, 3080, 3110, 3158, 3187, 3605, 3641
Zero-point energy: 347 kJ/mol
Entropy at 298.15 K (vibrations below 60 cm^-1 counted as 60): 498.1 J/(mol K)
Rotational constants (GHz): 0.793, 0.289, 0.250

20
O=C(CBr)NCS(=O)(=O)c1nnn[nH]1
H -0.495 1.483 2.393
O 0.182 1.452 -1.243
N 0.374 -1.665 -0.592
H -2.016 0.442 0.770
H -1.990 1.308 -2.620
O -0.292 -1.306 2.463
C 1.141 -1.103 0.312
Br -3.705 0.299 -1.124
N 2.394 -1.048 -0.153
C -0.121 1.099 1.445
C -1.922 0.572 -1.828
O 1.922 -0.146 2.541
H 0.636 1.760 1.029
N -1.159 0.893 0.493
N 2.416 -1.592 -1.372
N 1.201 -1.955 -1.629
C -0.881 1.026 -0.833
H -1.594 -0.383 -2.230
S 0.685 -0.445 1.886
H 3.224 -0.691 0.292

**C=CCC(CF)(OC)OC, C7H13FO2**

Frequencies (harmonic, cm-1): 68, 88, 104, 132, 139, 168, 188, 210, 239, 282, 324, 342, 400, 411, 447, 562, 631, 665, 786, 905, 932, 942, 972, 1009, 1024, 1066, 1098, 1123, 1152, 1184, 1188, 1195, 1209, 1229, 1239, 1296, 1319, 1336, 1354, 1422, 1459, 1469, 1477, 1478, 1506, 1510, 1511, 1522, 1529, 1694, 3031, 3035, 3042, 3077, 3096, 3103, 3108, 3138, 3141, 3147, 3150, 3179, 3236
Zero-point energy: 515 kJ/mol
Entropy at 298.15 K (vibrations below 60 cm^-1 counted as 60): 442.7 J/(mol K)
Rotational constants (GHz): 1.682, 1.074, 0.842

23
C=CCC(CF)(OC)OC
F 1.981 -0.361 -1.243
H -1.537 -0.689 2.128
H -1.080 1.395 0.631
H 0.199 -0.793 -2.069
C 0.376 2.005 -0.788
H 2.280 -1.542 0.939
C -0.051 -0.358 0.025
C 0.244 2.676 -1.931
H 0.791 -2.204 1.667
H 0.878 -2.021 -0.975
H 1.825 -1.098 2.594
H -2.718 -0.249 0.871
H -2.570 -1.935 1.395
H 0.986 3.390 -2.254
C -0.632 1.018 -0.290
O -1.062 -1.326 0.211
C -2.021 -1.018 1.208
H -1.426 0.891 -1.028
H -0.615 2.526 -2.574
C 1.443 -1.332 1.606
O 0.724 -0.185 1.178
H 1.245 2.165 -0.163
C 0.739 -0.954 -1.138

**NCOCC1CC1, C5H11NO**

Frequencies (harmonic, cm-1): 64, 85, 128, 158, 308, 328, 354, 437, 527, 780, 822, 841, 860, 926, 948, 958, 1026, 1053, 1066, 1078, 1118, 1138, 1184, 1202, 1210, 1227, 1262, 1295, 1370, 1394, 1418, 1468, 1476, 1516, 1524, 1533, 1679, 2964, 3000, 3004, 3044, 3145, 3150, 3177, 3231, 3244, 3522, 3608
Zero-point energy: 424 kJ/mol
Entropy at 298.15 K (vibrations below 60 cm^-1 counted as 60): 369.6 J/(mol K)
Rotational constants (GHz): 9.418, 1.086, 1.038

18
NCOCC1CC1
H 2.716 -1.087 -1.117
C -1.466 1.668 0.458
H 0.149 -2.815 -0.899
H -0.793 3.441 -0.216
C 0.942 -1.071 0.220
C 1.642 -1.181 -1.101
O -0.221 0.991 0.363
H 1.563 -0.915 1.091
N -1.290 3.077 0.584
H -0.741 3.288 1.406
H -2.060 1.459 -0.437
C 1.048 -2.406 -0.461
H -0.967 -0.663 -0.630
H 1.720 -3.137 -0.041
H -2.012 1.295 1.330
C -0.395 -0.409 0.273
H 1.135 -0.767 -1.960
H -0.969 -0.767 1.138

**C/C=C/C(=O)OO, C4H6O3**

Frequencies (harmonic, cm-1): 82, 153, 158, 206, 268, 362, 385, 455, 501, 704, 772, 844, 909, 940, 996, 1026, 1078, 1129, 1212, 1329, 1352, 1419, 1488, 1495, 1506, 1714, 1780, 3041, 3105, 3134, 3168, 3202, 3501
Zero-point energy: 260 kJ/mol
Entropy at 298.15 K (vibrations below 60 cm^-1 counted as 60): 356.0 J/(mol K)
Rotational constants (GHz): 9.747, 1.245, 1.112

13
C/C=C/C(=O)OO
H -0.139 -0.184 1.634
H 0.971 -2.573 -0.005
C 0.661 -2.129 0.938
H -0.123 -2.747 1.374
H 1.503 -2.149 1.629
H 0.390 -0.580 -1.352
C 0.176 -0.733 0.754
H -1.070 3.211 -0.881
C 0.101 -0.109 -0.424
O -0.417 1.699 -1.770
C -0.396 1.271 -0.490
O -0.904 3.046 -1.834
O -0.752 1.976 0.426

**C/C=C\C(=O)OO, C4H6O3**

Frequencies (harmonic, cm-1): 47, 111, 190, 192, 320, 362, 418, 503, 528, 673, 773, 822, 909, 936, 988, 1002, 1076, 1122, 1208, 1280, 1407, 1452, 1489, 1503, 1504, 1704, 1776, 3043, 3099, 3153, 3188, 3208, 3504
Zero-point energy: 260 kJ/mol
Entropy at 298.15 K (vibrations below 60 cm^-1 counted as 60): 357.6 J/(mol K)
Rotational constants (GHz): 7.603, 1.516, 1.273

13
C/C=C\C(=O)OO
O 1.571 0.225 1.835
O 1.318 1.053 2.977
C 0.820 -0.572 -0.185
H 0.356 -1.428 -1.998
C 0.535 0.292 0.967
H -1.342 0.341 -2.456
H -2.092 -0.920 -1.504
H -1.604 0.590 -0.717
H 0.437 1.411 2.736
O -0.434 0.981 1.196
C 0.003 -0.748 -1.231
C -1.334 -0.135 -1.476
H 1.766 -1.090 -0.144